Electron affinities of radicals, computed (isolated molecules, 298.15 K, from a machine-learned potential, ±0.018 eV)

{"radical": "[CH2]C(=O)OC(C)=S", "anion": "[CH2-]C(=O)OC(C)=S", "electron_affinity_ev": 2.785}
{"radical": "CC(=S)B([O])O", "anion": "CC(=S)B([O-])O", "electron_affinity_ev": 3.259}
{"radical": "CC(=S)C([O])=O", "anion": "CC(=S)C(=O)[O-]", "electron_affinity_ev": 3.795}